Heats of reaction (computed, gas phase, 298.15 K, ±0.5 to 1.1 kcal/mol)

reaction	type	heat of reaction (kcal/mol)	Gibbs energy of reaction (kcal/mol)
Cc1ccccc1CNc1ncnc2nsnc12 + ClCl → ClCc1ccccc1CNc1ncnc2nsnc12 + Cl	chlorination of a saturated carbon	-26.8	-25.9
Cc1ccccc1CNc1ncnc2nsnc12 + O[N+](=O)[O-] → Cc1cc([N+](=O)[O-])ccc1CNc1ncnc2nsnc12 + O	nitration of the aromatic ring with nitric acid	-30.1	-28.4
Cc1ccccc1CNc1ncnc2nsnc12 + ClCl → Cc1cccc(Cl)c1CNc1ncnc2nsnc12 + Cl	chlorination of the aromatic ring	-29.8	-28.6
Cc1ccccc1CNc1ncnc2nsnc12 + ClCl → Cc1ccccc1C(Cl)Nc1ncnc2nsnc12 + Cl	chlorination of a saturated carbon	-29.1	-28.4
O=C(O)C=COCc1ccc(C(F)(F)F)cc1 + ClCl → O=C(O)C=COCc1ccc(C(F)(F)F)cc1Cl + Cl	chlorination of the aromatic ring	-28.2	-27.3
O=C(O)C=COCc1ccc(C(F)(F)F)cc1 + O → O=C(O)C(O)COCc1ccc(C(F)(F)F)cc1	addition of water to the C=C bond	-3.5	7.8
O=C(O)C=COCc1ccc(C(F)(F)F)cc1 + ClCl → O=C(O)C=COC(Cl)c1ccc(C(F)(F)F)cc1 + Cl	chlorination of a saturated carbon	-29.3	-28.9
O=C(O)C=COCc1ccc(C(F)(F)F)cc1 + [H][H] → O=C(O)CCOCc1ccc(C(F)(F)F)cc1	hydrogenation of the C=C bond	-23.3	-15.1
CN(C)CC(=O)C=CCC(F)(F)F + C=CC=C → CN(C)CC(=O)C1CC=CCC1CC(F)(F)F	Diels-Alder reaction with 1,3-butadiene	-37.5	-21.6
CN(C)CC(=O)C=CCC(F)(F)F + [H][H] → CN(C)CC(O)C=CCC(F)(F)F	hydrogenation of the C=O bond	-16.1	-7.0
CN(C)CC(=O)C=CCC(F)(F)F + C → CC=CCC(F)(F)F + CN(C)CC=O	exchange of groups with methane	9.4	6.3
CN(C)CC(=O)C=CCC(F)(F)F + O → CN(C)CC(=O)CC(O)CC(F)(F)F	addition of water to the C=C bond	-11.7	0.4
C=CCNC=CSC + Cl → C=CCNCC(Cl)SC	addition of hydrogen chloride to the C=C bond	-7.3	3.1
C=CCNC=CSC + C → C=C + CCNC=CSC	exchange of groups with methane	6.1	4.6
C=CCNC=CSC + C=CC=C → C=CCNC1CC=CCC1SC	Diels-Alder reaction with 1,3-butadiene	-32.9	-18.3
C=CCNC=CSC + [H][H] → C=CCNCCSC	hydrogenation of the C=C bond	-21.5	-12.9
CC(=O)Nc1nc(CO)co1 + O[N+](=O)[O-] → CC(=O)Nc1nc(CO)c([N+](=O)[O-])o1 + O	nitration of the aromatic ring with nitric acid	-24.0	-22.0
CC(=O)Nc1nc(CO)co1 + C → CC + O=CNc1nc(CO)co1	exchange of groups with methane	8.7	7.7
CC(=O)Nc1nc(CO)co1 + O → CC(=O)O + Nc1nc(CO)co1	hydrolysis of the C(=O)-N bond	-1.8	-3.4
CC(=O)Nc1nc(CO)co1 + ClCl → CC(=O)Nc1nc(C(O)Cl)co1 + Cl	chlorination of a saturated carbon	-32.2	-31.2
O=[N+]([O-])c1ncno1 + O[N+](=O)[O-] → O=[N+]([O-])c1noc([N+](=O)[O-])n1 + O	nitration of the aromatic ring with nitric acid	-14.0	-12.8
O=[N+]([O-])c1ncno1 + 3 [H][H] → Nc1ncno1 + 2 O	reduction of the nitro group with hydrogen	-132.4	-128.9
O=[N+]([O-])c1ncno1 + ClCl → O=[N+]([O-])c1nc(Cl)no1 + Cl	chlorination of the aromatic ring	-24.2	-23.7